Calculated conformers of C=C(C)[C@H]1CC[C@H](CF)CC1 (isolated molecules, atoms numbered as in the SMILES, hydrogens last, machine-learned potential, ±0.1 kcal/mol)

conformer	shape	energy above the lowest (kcal/mol)
1	C1-C2-C4-C5 118°; C6-C7-C8-F9 176°; C2 on C4 equatorial; C8 on C7 equatorial	0.00
2	C1-C2-C4-C5 -102°; C6-C7-C8-F9 65°	6.34
3	C1-C2-C4-C5 124°; C6-C7-C8-F9 -178°	6.36
4	C1-C2-C4-C5 -100°; C6-C7-C8-F9 -59°	6.79
5	C1-C2-C4-C5 -113°; C6-C7-C8-F9 175°	7.26